Acidities of SC1CCC(c2ccccc2)CC1, computed (gas phase, 298.15 K, ±0.02 eV):

ion formed	atom	deprotonation enthalpy (eV)
[S-]C1CCC(c2ccccc2)CC1	S	15.161